**Geometry and vibrations (computed, gas phase, Å, at the energy minimum)**

**C#CN1CC[C@@H](c2ccccc2)C1, C12H13N**

Vibrational wavenumbers, cm⁻¹: 39, 52, 110, 148, 160, 225, 254, 308, 351, 381, 412, 501, 515, 530, 557, 573, 626, 663, 706, 717, 760, 788, 831, 863, 887, 928, 940, 965, 992, 1007, 1008, 1018, 1051, 1063, 1098, 1112, 1165, 1173, 1179, 1203, 1207, 1216, 1239, 1280, 1294, 1324, 1333, 1356, 1371, 1386, 1395, 1487, 1491, 1528, 1535, 1536, 1631, 1654, 2184, 3021, 3040, 3057, 3078, 3097, 3098, 3125, 3165, 3174, 3186, 3195, 3207, 3473
Zero-point energy: 575.5 kJ/mol
Entropy at 298.15 K (vibrations below 60 cm^-1 counted as 60): 438.0 J/(mol K)
Rotational constants (GHz): 1.531, 0.569, 0.466

26
C12H13N
C 3.888 0.905 0.125
C 3.034 0.069 -0.060
N 2.079 -0.846 -0.256
C 1.387 -1.415 0.906
C 0.166 -2.066 0.275
C -0.202 -1.094 -0.862
C -1.002 0.078 -0.344
C -0.402 1.236 0.153
C -1.179 2.272 0.664
C -2.564 2.169 0.684
C -3.172 1.021 0.188
C -2.395 -0.013 -0.318
C 1.174 -0.714 -1.410
H 4.685 1.591 0.263
H 1.098 -0.630 1.610
H 2.032 -2.124 1.421
H 0.436 -3.036 -0.145
H -0.647 -2.205 0.984
H -0.791 -1.604 -1.624
H 0.675 1.344 0.144
H -0.696 3.161 1.045
H -3.165 2.977 1.078
H -4.250 0.932 0.191
H -2.874 -0.904 -0.706
H 1.204 0.300 -1.807
H 1.479 -1.403 -2.199

**C#CN1CCCC1, C6H9N**

Vibrational wavenumbers, cm⁻¹: 56, 152, 162, 263, 391, 501, 532, 554, 574, 663, 790, 868, 894, 930, 942, 985, 1049, 1146, 1173, 1191, 1203, 1250, 1279, 1283, 1328, 1354, 1372, 1390, 1495, 1504, 1528, 1540, 2186, 2999, 3044, 3060, 3064, 3086, 3104, 3121, 3130, 3475
Zero-point energy: 362.5 kJ/mol
Entropy at 298.15 K (vibrations below 60 cm^-1 counted as 60): 347.2 J/(mol K)
Rotational constants (GHz): 6.666, 1.908, 1.582

16
C6H9N
C -1.938 2.438 -0.788
C -1.230 1.578 -0.316
N -0.449 0.629 0.214
C 1.006 0.697 -0.006
C 1.438 -0.769 -0.087
C 0.322 -1.520 0.640
C -0.918 -0.759 0.203
H -2.564 3.205 -1.165
H 1.477 1.215 0.830
H 1.232 1.247 -0.919
H 2.422 -0.933 0.347
H 1.471 -1.088 -1.129
H 0.278 -2.574 0.379
H 0.446 -1.434 1.720
H -1.764 -0.871 0.877
H -1.229 -1.063 -0.802

**C=C[C@@H]1CCN(Br)C1, C6H10BrN**

Vibrational wavenumbers, cm⁻¹: 54, 78, 142, 220, 280, 318, 334, 401, 441, 637, 680, 733, 820, 880, 939, 962, 981, 987, 1021, 1030, 1056, 1090, 1144, 1166, 1229, 1249, 1262, 1300, 1318, 1320, 1327, 1352, 1375, 1466, 1498, 1508, 1526, 1694, 2979, 2996, 3074, 3078, 3118, 3125, 3130, 3134, 3146, 3238
Zero-point energy: 399.8 kJ/mol
Entropy at 298.15 K (vibrations below 60 cm^-1 counted as 60): 388.0 J/(mol K)
Rotational constants (GHz): 4.147, 0.603, 0.549

18
C6H10BrN
C 1.495 -1.861 -1.639
C 0.737 -0.816 -1.311
C 0.292 -0.496 0.078
C -1.255 -0.406 0.230
C -1.512 0.965 0.860
N -0.243 1.216 1.554
Br -0.109 3.030 2.064
C 0.769 0.883 0.548
H 1.843 -2.556 -0.887
H 1.785 -2.047 -2.663
H 0.401 -0.135 -2.088
H 0.678 -1.252 0.759
H -1.616 -1.207 0.870
H -1.755 -0.495 -0.733
H -1.693 1.721 0.087
H -2.335 0.984 1.569
H 1.761 0.874 0.991
H 0.756 1.597 -0.287

**C=C[C@@H]1CCN(C(C)=O)C1, C8H13NO**

Vibrational wavenumbers, cm⁻¹: 44, 75, 111, 136, 156, 191, 196, 299, 326, 359, 436, 545, 573, 598, 625, 677, 794, 869, 899, 941, 962, 966, 992, 1008, 1020, 1057, 1073, 1099, 1128, 1180, 1194, 1231, 1256, 1279, 1299, 1314, 1325, 1350, 1371, 1386, 1390, 1462, 1470, 1485, 1495, 1498, 1524, 1535, 1697, 1723, 3002, 3040, 3043, 3048, 3052, 3092, 3114, 3117, 3125, 3134, 3147, 3172, 3239
Zero-point energy: 526.0 kJ/mol
Entropy at 298.15 K (vibrations below 60 cm^-1 counted as 60): 421.9 J/(mol K)
Rotational constants (GHz): 3.104, 0.731, 0.618

23
C8H13NO
C 0.445 1.801 -3.071
C -0.298 1.214 -2.135
C 0.201 0.184 -1.179
C -0.556 -1.149 -1.231
C -0.180 -1.822 0.083
N -0.000 -0.690 0.988
C 0.071 -0.877 2.328
C 0.219 0.370 3.165
O 0.024 -1.995 2.820
C 0.032 0.588 0.289
H 0.028 2.536 -3.743
H 1.493 1.555 -3.189
H -1.347 1.481 -2.042
H 1.260 -0.004 -1.368
H -0.297 -1.742 -2.104
H -1.630 -0.951 -1.257
H 0.749 -2.389 -0.002
H -0.943 -2.493 0.470
H -0.537 1.114 2.912
H 0.126 0.092 4.208
H 1.197 0.822 3.000
H 0.849 1.219 0.634
H -0.905 1.139 0.424

**C=C[C@@H]1CCN(C(N)=O)C1, C7H12N2O**

Vibrational wavenumbers, cm⁻¹: 39, 76, 116, 140, 190, 192, 301, 328, 367, 415, 460, 553, 557, 579, 653, 679, 778, 806, 874, 901, 942, 972, 993, 996, 1020, 1079, 1098, 1109, 1166, 1188, 1201, 1235, 1262, 1281, 1301, 1319, 1326, 1352, 1378, 1392, 1467, 1477, 1498, 1528, 1538, 1635, 1697, 1753, 2989, 3036, 3042, 3052, 3081, 3115, 3124, 3133, 3147, 3239, 3581, 3699
Zero-point energy: 499.1 kJ/mol
Entropy at 298.15 K (vibrations below 60 cm^-1 counted as 60): 414.0 J/(mol K)
Rotational constants (GHz): 3.199, 0.731, 0.621

22
C7H12N2O
C -1.894 -2.835 -0.681
C -0.824 -2.055 -0.823
C -0.760 -0.622 -0.416
C -0.400 0.344 -1.552
C 0.032 1.605 -0.817
N 0.666 1.067 0.381
C 1.278 1.900 1.262
N 1.762 1.289 2.410
O 1.366 3.103 1.080
C 0.338 -0.332 0.615
H -1.884 -3.867 -1.000
H -2.808 -2.457 -0.242
H 0.079 -2.464 -1.268
H -1.721 -0.322 0.007
H 0.437 -0.063 -2.123
H -1.231 0.512 -2.234
H -0.823 2.231 -0.551
H 0.734 2.221 -1.375
H 2.395 1.888 2.913
H 2.064 0.333 2.340
H 1.203 -0.981 0.439
H -0.011 -0.494 1.635

**C=C[C@@H]1CCN(C=O)C1, C7H11NO**

Vibrational wavenumbers, cm⁻¹: 37, 79, 127, 188, 206, 301, 322, 342, 426, 513, 569, 672, 717, 849, 887, 905, 942, 959, 991, 996, 1020, 1028, 1094, 1106, 1178, 1195, 1231, 1236, 1262, 1301, 1314, 1326, 1348, 1360, 1383, 1414, 1452, 1470, 1495, 1523, 1533, 1697, 1744, 2976, 3027, 3035, 3043, 3054, 3102, 3108, 3125, 3136, 3148, 3239
Zero-point energy: 453.0 kJ/mol
Entropy at 298.15 K (vibrations below 60 cm^-1 counted as 60): 390.9 J/(mol K)
Rotational constants (GHz): 3.585, 0.944, 0.785

20
C7H11NO
C 3.020 -0.216 -1.099
C 1.745 -0.581 -0.983
C 0.772 0.026 -0.030
C 0.131 -0.980 0.935
C -1.088 -0.228 1.454
N -1.498 0.543 0.286
C -2.746 0.992 0.055
O -3.091 1.569 -0.960
C -0.450 0.643 -0.722
H 3.433 0.576 -0.488
H 3.680 -0.695 -1.807
H 1.357 -1.376 -1.615
H 1.275 0.800 0.554
H 0.808 -1.294 1.726
H -0.186 -1.865 0.379
H -1.890 -0.884 1.788
H -0.810 0.429 2.281
H -3.437 0.785 0.885
H -0.733 0.077 -1.614
H -0.293 1.677 -1.023